## Calculated bond dissociation enthalpies (gas phase, 298.15 K, ±2 kJ/mol)

### NC(=O)C(NS(=O)(=O)C1OCCc2conc21)C(=O)n1cnnc1

bond	radicals formed	bond dissociation enthalpy (kJ/mol)
C-N	amino radical, [NH2] + O=[C]C(NS(=O)(=O)C1OCCc2conc21)C(=O)n1cnnc1	438.6
C-C	N[C]=O + O=C([CH]NS(=O)(=O)C1OCCc2conc21)n1cnnc1	303.6
C-N	NC(=O)[CH]C(=O)n1cnnc1 + [NH]S(=O)(=O)C1OCCc2conc21	362.8
N-S	[NH]C(C(N)=O)C(=O)n1cnnc1 + O=[S](=O)C1OCCc2conc21	314.6
C-S	NC(=O)C(N[S](=O)=O)C(=O)n1cnnc1 + [CH]1OCCc2conc21	260.0
C-C	NC(=O)[CH]NS(=O)(=O)C1OCCc2conc21 + O=[C]n1cnnc1	325.0
C-N	NC(=O)C([C]=O)NS(=O)(=O)C1OCCc2conc21 + C1=NN=C[N]1	380.6
N-H	[NH]C(=O)C(NS(=O)(=O)C1OCCc2conc21)C(=O)n1cnnc1 + hydrogen atom, [H]	489.8
C-H	NC(=O)[C](NS(=O)(=O)C1OCCc2conc21)C(=O)n1cnnc1 + hydrogen atom, [H]	370.9
N-H	NC(=O)C([N]S(=O)(=O)C1OCCc2conc21)C(=O)n1cnnc1 + hydrogen atom, [H]	444.2
C-H	NC(=O)C(NS(=O)(=O)[C]1OCCc2conc21)C(=O)n1cnnc1 + hydrogen atom, [H]	361.7
C-H	NC(=O)C(NS(=O)(=O)C1O[CH]Cc2conc21)C(=O)n1cnnc1 + hydrogen atom, [H]	413.7
C-H	NC(=O)C(NS(=O)(=O)C1OC[CH]c2conc21)C(=O)n1cnnc1 + hydrogen atom, [H]	380.9
C-H	NC(=O)C(NS(=O)(=O)C1OCCc2[c]onc21)C(=O)n1cnnc1 + hydrogen atom, [H]	500.5
C-H	NC(=O)C(NS(=O)(=O)C1OCCc2conc21)C(=O)n1[c]nnc1 + hydrogen atom, [H]	495.9

### C#CCCC(C)Br

bond	radicals formed	bond dissociation enthalpy (kJ/mol)
C-C	[C]#C + [CH2]CC(C)Br	526.6
C-C	C#C[CH2] + [CH2]C(C)Br	323.5
C-C	C#CC[CH2] + C[CH]Br	379.1
C-C	C#CCC[CH]Br + methyl radical, [CH3]	378.0
C-Br	C#CCC[CH]C + bromine atom, [Br]	301.4
C-H	[C]#CCCC(C)Br + hydrogen atom, [H]	557.4
C-H	C#C[CH]CC(C)Br + hydrogen atom, [H]	377.0
C-H	C#CC[CH]C(C)Br + hydrogen atom, [H]	408.1
C-H	C#CCC[C](C)Br + hydrogen atom, [H]	408.9
C-H	C#CCCC([CH2])Br + hydrogen atom, [H]	417.9

### Clc1cccc2ccc(Cc3ccccc3)cc12

bond	radicals formed	bond dissociation enthalpy (kJ/mol)
C-Cl	chlorine atom, [Cl] + [c]1cccc2ccc(Cc3ccccc3)cc12	407.2
C-C	Clc1cccc2cc[c]cc12 + benzyl radical, [CH2]c1ccccc1	383.3
C-C	[CH2]c1ccc2cccc(Cl)c2c1 + phenyl radical, [c]1ccccc1	376.7
C-H	Clc1[c]ccc2ccc(Cc3ccccc3)cc12 + hydrogen atom, [H]	478.5
C-H	Clc1c[c]cc2ccc(Cc3ccccc3)cc12 + hydrogen atom, [H]	473.1
C-H	Clc1cc[c]c2ccc(Cc3ccccc3)cc12 + hydrogen atom, [H]	475.4
C-H	Clc1cccc2[c]cc(Cc3ccccc3)cc12 + hydrogen atom, [H]	473.0
C-H	Clc1cccc2c[c]c(Cc3ccccc3)cc12 + hydrogen atom, [H]	472.2
C-H	Clc1cccc2ccc([CH]c3ccccc3)cc12 + hydrogen atom, [H]	345.1
C-H	Clc1cccc2ccc(Cc3[c]cccc3)cc12 + hydrogen atom, [H]	470.9
C-H	Clc1cccc2ccc(Cc3c[c]ccc3)cc12 + hydrogen atom, [H]	470.7
C-H	Clc1cccc2ccc(Cc3cc[c]cc3)cc12 + hydrogen atom, [H]	472.4
C-H	Clc1cccc2ccc(Cc3ccccc3)[c]c12 + hydrogen atom, [H]	474.8

### O=CCOc1nnn[nH]1

bond	radicals formed	bond dissociation enthalpy (kJ/mol)
C-C	formyl radical, [CH]=O + [CH2]Oc1nnn[nH]1	339.6
C-O	[CH2]C=O + [O]c1nnn[nH]1	253.7
C-O	[O]CC=O + [c]1nnn[nH]1	467.2
C-H	O=[C]COc1nnn[nH]1 + hydrogen atom, [H]	376.1
C-H	O=C[CH]Oc1nnn[nH]1 + hydrogen atom, [H]	374.8
N-H	O=CCOC1=NN=N[N]1 + hydrogen atom, [H]	427.3

### NC(=O)c1csc(O)n1

bond	radicals formed	bond dissociation enthalpy (kJ/mol)
C-N	amino radical, [NH2] + O=[C]c1csc(O)n1	431.6
C-C	N[C]=O + Oc1n[c]cs1	444.0
C-O	NC(=O)c1cs[c]n1 + hydroxyl radical, [OH]	474.7
N-H	[NH]C(=O)c1csc(O)n1 + hydrogen atom, [H]	482.9
C-H	NC(=O)c1[c]sc(O)n1 + hydrogen atom, [H]	505.6
O-H	NC(=O)c1csc([O])n1 + hydrogen atom, [H]	335.5

### C#CC(O)S

bond	radicals formed	bond dissociation enthalpy (kJ/mol)
C-C	[C]#C + O[CH]S	479.7
C-O	C#C[CH]S + hydroxyl radical, [OH]	325.4
C-S	C#C[CH]O + sulfanyl radical, [SH]	245.9
C-H	[C]#CC(O)S + hydrogen atom, [H]	559.3
C-H	C#C[C](O)S + hydrogen atom, [H]	347.3
O-H	C#CC([O])S + hydrogen atom, [H]	439.7
S-H	C#CC(O)[S] + hydrogen atom, [H]	369.3

### CCCNc1cccc(N)c1

bond	radicals formed	bond dissociation enthalpy (kJ/mol)
C-C	methyl radical, [CH3] + [CH2]CNc1cccc(N)c1	377.1
C-C	ethyl radical, [CH2]C + [CH2]Nc1cccc(N)c1	334.5
C-N	[CH2]CC + [NH]c1cccc(N)c1	305.2
C-N	CCC[NH] + Nc1c[c]ccc1	418.9
C-N	CCCNc1c[c]ccc1 + amino radical, [NH2]	434.3
C-H	[CH2]CCNc1cccc(N)c1 + hydrogen atom, [H]	422.0
C-H	C[CH]CNc1cccc(N)c1 + hydrogen atom, [H]	414.4
C-H	CC[CH]Nc1cccc(N)c1 + hydrogen atom, [H]	379.9
N-H	CCC[N]c1cccc(N)c1 + hydrogen atom, [H]	367.6
C-H	CCCNc1[c]ccc(N)c1 + hydrogen atom, [H]	475.4
C-H	CCCNc1c[c]cc(N)c1 + hydrogen atom, [H]	469.5
C-H	CCCNc1cc[c]c(N)c1 + hydrogen atom, [H]	478.2
N-H	CCCNc1cccc([NH])c1 + hydrogen atom, [H]	377.9
C-H	CCCNc1[c]c(N)ccc1 + hydrogen atom, [H]	473.6

### CC(=O)OCCC(C)C(C)C

bond	radicals formed	bond dissociation enthalpy (kJ/mol)
C-C	methyl radical, [CH3] + CC(C)C(C)CCO[C]=O	392.3
C-O	acetyl radical, C[C]=O + CC(C)C(C)CC[O]	418.0
C-O	CC([O])=O + [CH2]CC(C)C(C)C	372.6
C-C	[CH2]OC(C)=O + [CH2]C(C)C(C)C	370.8
C-C	[CH2]COC(C)=O + C[CH]C(C)C	365.2
C-C	CC(=O)OCC[CH]C(C)C + methyl radical, [CH3]	364.0
C-C	C[CH]CCOC(C)=O + isopropyl radical, C[CH]C	353.3
C-C	C[CH]C(C)CCOC(C)=O + methyl radical, [CH3]	362.6
C-H	[CH2]C(=O)OCCC(C)C(C)C + hydrogen atom, [H]	411.7
C-H	CC(=O)O[CH]CC(C)C(C)C + hydrogen atom, [H]	407.0
C-H	CC(=O)OC[CH]C(C)C(C)C + hydrogen atom, [H]	411.5
C-H	C[C](CCOC(C)=O)C(C)C + hydrogen atom, [H]	402.8
C-H	[CH2]C(CCOC(C)=O)C(C)C + hydrogen atom, [H]	422.6
C-H	C[C](C)C(C)CCOC(C)=O + hydrogen atom, [H]	400.3
C-H	[CH2]C(C)C(C)CCOC(C)=O + hydrogen atom, [H]	422.9